Geometry and vibrations, calculated (gas phase, Å, at the energy minimum)

CS(=O)(=O)N[C@H](Br)C(=O)O, C3H6BrNO4S:

16
C3H6BrNO4S
H -1.320 1.752 -1.188
C 0.189 -1.004 -0.498
H 0.810 -0.772 -1.354
Br -1.657 -1.177 -1.253
O 1.067 -3.231 -0.616
H -0.742 3.311 -0.530
S 0.617 1.564 0.134
O 1.442 1.552 -1.027
H -1.619 2.171 0.529
H 0.299 -3.446 1.550
C -0.937 2.264 -0.311
O 0.081 -2.543 1.287
H -0.088 -0.193 1.399
N 0.321 -0.017 0.494
C 0.509 -2.387 0.022
O 1.028 2.155 1.361

Vibrational wavenumbers, cm⁻¹: 40, 63, 79, 126, 144, 208, 217, 244, 320, 351, 381, 485, 500, 521, 530, 561, 621, 630, 779, 783, 879, 918, 991, 992, 1149, 1195, 1203, 1243, 1292, 1366, 1386, 1414, 1457, 1461, 1482, 1841, 3065, 3170, 3183, 3187, 3597, 3776
Zero-point energy: 68.4 kcal/mol
Entropy at 298.15 K (vibrations below 60 cm^-1 counted as 60): 445.5 J/(mol K)
Rotational constants (GHz): 1.158, 0.583, 0.454

C=CCC[C@H](C)OC(=O)CC1CCC1, C12H20O2:

34
C12H20O2
C 0.528 -2.059 2.367
H -2.112 2.579 0.977
H 1.321 -1.992 3.097
C -1.904 0.467 1.332
C 1.590 0.997 -2.026
C -2.731 1.732 1.262
C -2.717 -0.747 1.731
O -1.356 0.172 0.026
H -2.567 -2.860 2.050
C -0.753 -1.974 2.720
H -1.003 -1.825 3.767
H 4.095 1.568 -2.708
H -1.530 -2.262 0.763
H 2.130 1.201 -4.221
H -3.172 1.940 2.236
H 0.272 -0.680 -1.713
H 4.340 -0.182 -2.850
C 2.260 0.565 -3.348
C -1.902 -2.042 1.763
O 0.313 1.637 0.395
H 1.552 2.085 -1.960
H 2.712 -0.561 -0.989
C 2.841 0.483 -1.281
H 3.188 1.053 -0.424
H 1.978 -0.457 -3.607
H -3.554 -0.857 1.039
H 0.814 -2.200 1.332
C 3.617 0.594 -2.612
C 0.243 0.412 -1.679
C -0.232 0.826 -0.310
H -3.140 -0.550 2.719
H -3.536 1.615 0.537
H -1.064 0.604 2.012
H -0.521 0.719 -2.399

Vibrational wavenumbers, cm⁻¹: 10, 21, 47, 62, 85, 88, 105, 142, 168, 186, 224, 236, 279, 325, 342, 387, 421, 430, 467, 499, 598, 634, 658, 713, 772, 797, 819, 852, 891, 897, 916, 935, 937, 942, 961, 965, 969, 992, 1020, 1037, 1061, 1064, 1128, 1134, 1156, 1165, 1175, 1198, 1212, 1231, 1253, 1258, 1259, 1270, 1275, 1280, 1298, 1320, 1342, 1356, 1360, 1395, 1412, 1418, 1425, 1457, 1462, 1480, 1484, 1491, 1495, 1497, 1510, 1518, 1694, 1787, 3031, 3037, 3040, 3044, 3046, 3050, 3069, 3069, 3075, 3084, 3092, 3096, 3113, 3122, 3125, 3133, 3136, 3141, 3141, 3233
Zero-point energy: 188.7 kcal/mol
Entropy at 298.15 K (vibrations below 60 cm^-1 counted as 60): 530.5 J/(mol K)
Rotational constants (GHz): 1.104, 0.348, 0.298

COCC[C@H](O)[C@H](O)[N+](=O)[O-], C5H11NO5:

22
C5H11NO5
H 0.732 -0.875 -2.086
O 0.034 2.610 0.392
C -0.945 -0.045 -1.071
O 1.259 -1.331 0.562
H -1.245 0.833 -0.499
H -3.301 -1.057 -0.613
H 0.768 0.876 -1.943
C 0.540 -0.046 -1.405
C -2.570 -1.172 0.190
C 1.732 1.018 0.675
O -0.280 1.072 1.893
H 0.301 -1.480 0.534
H -1.518 -0.037 -2.004
H 2.515 -0.361 -0.675
H -2.746 -2.110 0.706
H -2.670 -0.341 0.892
C 1.524 -0.202 -0.244
H 2.092 -0.241 2.017
O -1.257 -1.221 -0.337
N 0.385 1.631 1.039
H 2.251 1.826 0.168
O 2.398 0.655 1.811

Vibrational wavenumbers, cm⁻¹: 39, 66, 98, 115, 156, 189, 244, 262, 291, 306, 326, 372, 429, 458, 551, 575, 618, 669, 735, 828, 832, 854, 913, 967, 977, 1068, 1107, 1141, 1168, 1179, 1194, 1229, 1260, 1288, 1317, 1328, 1353, 1385, 1398, 1415, 1437, 1463, 1472, 1482, 1497, 1503, 1516, 1551, 1612, 3012, 3016, 3044, 3057, 3081, 3086, 3106, 3142, 3152, 3630, 3696
Zero-point energy: 113.3 kcal/mol
Entropy at 298.15 K (vibrations below 60 cm^-1 counted as 60): 441.2 J/(mol K)
Rotational constants (GHz): 1.501, 0.899, 0.782